Calculated proton affinities (isolated molecules, 298.15 K, ±1.8 kJ/mol)

FCC1COOO1

| ion formed | atom | proton affinity (kJ/mol) |
| --- | --- | --- |
| FCC1CO[OH+]O1 | O | 701 |

N#CC1COOO1

| ion formed | atom | proton affinity (kJ/mol) |
| --- | --- | --- |
| [NH+]#CC1COOO1 | N | 743 |
| N#CC1CO[OH+]O1 | O | 634 |

N#Cc1ccc(C2COOO2)cc1

| ion formed | atom | proton affinity (kJ/mol) |
| --- | --- | --- |
| [NH+]#Cc1ccc(C2COOO2)cc1 | N | 807 |
| N#Cc1ccc(C2CO[OH+]O2)cc1 | O | 684 |

NC1COOO1

| ion formed | atom | proton affinity (kJ/mol) |
| --- | --- | --- |
| [NH3+]C1COOO1 | N | 847 |